# Computed bond dissociation enthalpies (gas phase, 298.15 K, ±0.02 eV)

## O=C1C=CCC(Br)C1

bond,radicals formed,bond dissociation enthalpy (eV)
C-H,O=C1[C]=CCC(Br)C1 + hydrogen atom ([H]),4.921
C-H,O=C1C=[C]CC(Br)C1 + hydrogen atom ([H]),4.717
C-H,O=C1C=CC[C](Br)C1 + hydrogen atom ([H]),4.207
C-H,O=C1[CH]C(Br)CC=C1 + hydrogen atom ([H]),3.996
C-H,O=C1C=C[CH]C(Br)C1 + hydrogen atom ([H]),3.590
C-Br,O=C1C=CC[CH]C1 + bromine atom ([Br]),3.031

## C=CC(CN(C)C)C(=O)NCBr

bond,radicals formed,bond dissociation enthalpy (eV)
C-H,[CH]=CC(CN(C)C)C(=O)NCBr + hydrogen atom ([H]),4.853
N-H,C=CC(CN(C)C)C(=O)[N]CBr + hydrogen atom ([H]),4.768
C-H,C=[C]C(CN(C)C)C(=O)NCBr + hydrogen atom ([H]),4.744
C-N,C=CC([C]=O)CN(C)C + [NH]CBr,4.389
C-N,C=CC(CN(C)C)C([NH])=O + [CH2]Br,4.282
C-H,C=CC(CN(C)C)C(=O)N[CH]Br + hydrogen atom ([H]),4.189
C-H,C=CC([CH]N(C)C)C(=O)NCBr + hydrogen atom ([H]),4.125
C-C,vinyl radical ([CH]=C) + CN(C)C[CH]C(=O)NCBr,4.100
C-H,[CH2]N(C)CC(C=C)C(=O)NCBr + hydrogen atom ([H]),4.050
C-N,[CH2]C(C=C)C(=O)NCBr + C[N]C,3.641
C-H,C=C[C](CN(C)C)C(=O)NCBr + hydrogen atom ([H]),3.486
C-N,C=CC(C[N]C)C(=O)NCBr + methyl radical ([CH3]),3.459
C-C,C=C[CH]CN(C)C + O=[C]NCBr,3.361
C-C,C=C[CH]C(=O)NCBr + [CH2]N(C)C,2.850
C-Br,[CH2]NC(=O)C(C=C)CN(C)C + bromine atom ([Br]),2.842

## COC1=CC(CO)C1

bond,radicals formed,bond dissociation enthalpy (eV)
C-H,COC1=[C]C(CO)C1 + hydrogen atom ([H]),4.922
C-O,methoxy radical (C[O]) + OCC1C=[C]C1,4.603
O-H,COC1=CC(C[O])C1 + hydrogen atom ([H]),4.577
C-H,[CH2]OC1=CC(CO)C1 + hydrogen atom ([H]),4.287
C-O,[CH2]C1C=C(OC)C1 + hydroxyl radical ([OH]),4.098
C-H,COC1=CC(CO)[CH]1 + hydrogen atom ([H]),4.065
C-H,COC1=C[C](CO)C1 + hydrogen atom ([H]),4.064
C-H,COC1=CC([CH]O)C1 + hydrogen atom ([H]),4.062
C-C,COC1=C[CH]C1 + [CH2]O,3.538
C-O,methyl radical ([CH3]) + [O]C1=CC(CO)C1,2.594

## COC(=O)CC#CC(F)F

bond,radicals formed,bond dissociation enthalpy (eV)
C-C,[C]#CCC(=O)OC + F[CH]F,5.360
C-C,[CH2]C(=O)OC + [C]#CC(F)F,5.225
C-F,COC(=O)CC#C[CH]F + fluorine atom ([F]),4.644
C-O,methoxy radical (C[O]) + O=[C]CC#CC(F)F,4.366
C-H,[CH2]OC(=O)CC#CC(F)F + hydrogen atom ([H]),4.333
C-H,COC(=O)CC#C[C](F)F + hydrogen atom ([H]),4.125
C-O,methyl radical ([CH3]) + [O]C(=O)CC#CC(F)F,3.853
C-H,COC(=O)[CH]C#CC(F)F + hydrogen atom ([H]),3.763
C-C,CO[C]=O + [CH2]C#CC(F)F,3.492

## Cc1cc(CN)no1

bond,radicals formed,bond dissociation enthalpy (eV)
C-H,Cc1[c]c(CN)no1 + hydrogen atom ([H]),5.250
C-C,methyl radical ([CH3]) + NCc1c[c]on1,4.862
C-C,Cc1c[c]no1 + [CH2]N,4.380
N-H,Cc1cc(C[NH])no1 + hydrogen atom ([H]),4.359
C-H,[CH2]c1cc(CN)no1 + hydrogen atom ([H]),3.905
C-H,Cc1cc([CH]N)no1 + hydrogen atom ([H]),3.622
C-N,[CH2]c1cc(C)on1 + amino radical ([NH2]),3.308

## C#CCC1NC(=O)NC1=O

bond,radicals formed,bond dissociation enthalpy (eV)
C-H,[C]#CCC1NC(=O)NC1=O + hydrogen atom ([H]),5.794
C-C,[C]#C + [CH2]C1NC(=O)NC1=O,5.470
N-H,C#CCC1NC(=O)[N]C1=O + hydrogen atom ([H]),5.205
N-H,C#CCC1[N]C(=O)NC1=O + hydrogen atom ([H]),4.697
C-H,C#C[CH]C1NC(=O)NC1=O + hydrogen atom ([H]),3.921
C-H,C#CC[C]1NC(=O)NC1=O + hydrogen atom ([H]),3.636
C-C,C#C[CH2] + O=C1[CH]NC(=O)N1,2.828

## O=CC1CNC1

bond,radicals formed,bond dissociation enthalpy (eV)
N-H,O=CC1C[N]C1 + hydrogen atom ([H]),4.082
C-H,O=CC1[CH]NC1 + hydrogen atom ([H]),4.032
C-H,O=C[C]1CNC1 + hydrogen atom ([H]),3.948
C-H,O=[C]C1CNC1 + hydrogen atom ([H]),3.871
C-C,formyl radical ([CH]=O) + [CH]1CNC1,3.674